Calculated bond dissociation enthalpies (isolated molecules, 298.15 K, machine-learned potential, ±2 kJ/mol)

**FCCC1CCC1**

bond: radicals formed, bond dissociation enthalpy (kJ/mol)
- C-F: [F] (fluorine atom) + [CH2]CC1CCC1, 474
- C-H: FCCC1[CH]CC1 + [H] (hydrogen atom), 420
- C-H: FCCC1C[CH]C1 + [H] (hydrogen atom), 419
- C-H: F[CH]CC1CCC1 + [H] (hydrogen atom), 417
- C-H: FC[CH]C1CCC1 + [H] (hydrogen atom), 415
- C-H: FCC[C]1CCC1 + [H] (hydrogen atom), 414
- C-C: [CH2]CF + [CH]1CCC1, 382
- C-C: [CH2]F + [CH2]C1CCC1, 381

**C#CCCOC(=S)Cc1ccc(C#N)cc1**

- C-C: C#CCCOC(=S)Cc1cc[c]cc1 + [C]#N, 562
- C-H: [C]#CCCOC(=S)Cc1ccc(C#N)cc1 + [H] (hydrogen atom), 559
- C-C: [C]#C + [CH2]COC(=S)Cc1ccc(C#N)cc1, 527
- C-H: C#CCCOC(=S)Cc1c[c]c(C#N)cc1 + [H] (hydrogen atom), 479
- C-H: C#CCCOC(=S)Cc1[c]cc(C#N)cc1 + [H] (hydrogen atom), 476
- C-H: C#CC[CH]OC(=S)Cc1ccc(C#N)cc1 + [H] (hydrogen atom), 416
- C-O: C#CCC[O] + N#Cc1ccc(C[C]=S)cc1, 405
- C-C: C#CCCOC([CH2])=S + N#Cc1cc[c]cc1, 389
- C-H: C#C[CH]COC(=S)Cc1ccc(C#N)cc1 + [H] (hydrogen atom), 374
- C-H: C#CCCOC(=S)[CH]c1ccc(C#N)cc1 + [H] (hydrogen atom), 342
- C-C: C#C[CH2] + [CH2]OC(=S)Cc1ccc(C#N)cc1, 331
- C-C: C#CCCO[C]=S + [CH2]c1ccc(C#N)cc1, 323
- C-O: C#CC[CH2] + N#Cc1ccc(CC([O])=S)cc1, 279

**O=[N+]([O-])c1ccc(O)s1**

- C-H: O=[N+]([O-])c1[c]cc(O)s1 + [H] (hydrogen atom), 495
- C-H: O=[N+]([O-])c1c[c]c(O)s1 + [H] (hydrogen atom), 489
- C-O: O=[N+]([O-])c1cc[c]s1 + [OH] (hydroxyl radical), 468
- C-N: O=[N+][O-] + Oc1cc[c]s1, 319
- O-H: [O]c1ccc([N+](=O)[O-])s1 + [H] (hydrogen atom), 307

**N#Cc1cccc(C(=O)N2CC(C#N)CCCC2N)c1**

- C-C: [C]#N + N#CC1CCCC(N)N(C(=O)c2c[c]ccc2)C1, 559
- C-C: N#Cc1cccc(C(=O)N2C[CH]CCCC2N)c1 + [C]#N, 493
- C-H: N#Cc1[c]ccc(C(=O)N2CC(C#N)CCCC2N)c1 + [H] (hydrogen atom), 480
- C-H: N#Cc1c[c]cc(C(=O)N2CC(C#N)CCCC2N)c1 + [H] (hydrogen atom), 475
- C-H: N#Cc1[c]c(C(=O)N2CC(C#N)CCCC2N)ccc1 + [H] (hydrogen atom), 472
- C-H: N#Cc1cc[c]c(C(=O)N2CC(C#N)CCCC2N)c1 + [H] (hydrogen atom), 463
- N-H: N#Cc1cccc(C(=O)N2CC(C#N)CCCC2[NH])c1 + [H] (hydrogen atom), 430
- C-H: N#Cc1cccc(C(=O)N2CC(C#N)[CH]CCC2N)c1 + [H] (hydrogen atom), 417
- C-H: N#Cc1cccc(C(=O)N2CC(C#N)C[CH]CC2N)c1 + [H] (hydrogen atom), 414
- C-H: N#Cc1cccc(C(=O)N2CC(C#N)CC[CH]C2N)c1 + [H] (hydrogen atom), 409
- C-C: N#Cc1c[c]ccc1 + N#CC1CCCC(N)N([C]=O)C1, 406
- C-H: N#Cc1cccc(C(=O)N2[CH]C(C#N)CCCC2N)c1 + [H] (hydrogen atom), 399
- C-N: N#Cc1cccc([C]=O)c1 + N#CC1CCCC(N)[N]C1, 384
- C-H: N#C[C]1CCCC(N)N(C(=O)c2cccc(C#N)c2)C1 + [H] (hydrogen atom), 379
- C-H: N#Cc1cccc(C(=O)N2CC(C#N)CCC[C]2N)c1 + [H] (hydrogen atom), 371
- C-N: N#Cc1cccc(C(=O)N2[CH]CCCC(C#N)C2)c1 + [NH2] (amino radical), 341

**N#Cc1cccc2cc[nH]c12**

- C-C: [C]#N + [c]1cccc2cc[nH]c12, 572
- C-H: N#Cc1cccc2[c]c[nH]c12 + [H] (hydrogen atom), 503
- C-H: N#Cc1cccc2c[c][nH]c12 + [H] (hydrogen atom), 501
- C-H: N#Cc1[c]ccc2cc[nH]c12 + [H] (hydrogen atom), 480
- C-H: N#Cc1c[c]cc2cc[nH]c12 + [H] (hydrogen atom), 476
- C-H: N#Cc1cc[c]c2cc[nH]c12 + [H] (hydrogen atom), 474
- N-H: N#Cc1cccc2c1[N]C=C2 + [H] (hydrogen atom), 403

**O=C1C=CC=CC1c1ccco1**

- C-H: O=C1C=CC=CC1c1[c]cco1 + [H] (hydrogen atom), 503
- C-H: O=C1C=CC=CC1c1c[c]co1 + [H] (hydrogen atom), 502
- C-H: O=C1C=CC=CC1c1cc[c]o1 + [H] (hydrogen atom), 502
- C-H: O=C1[C]=CC=CC1c1ccco1 + [H] (hydrogen atom), 476
- C-H: O=C1C=C[C]=CC1c1ccco1 + [H] (hydrogen atom), 470
- C-H: O=C1C=CC=[C]C1c1ccco1 + [H] (hydrogen atom), 464
- C-H: O=C1C=[C]C=CC1c1ccco1 + [H] (hydrogen atom), 461
- C-C: O=C1[CH]C=CC=C1 + [c]1ccco1, 327
- C-H: O=C1C=CC=C[C]1c1ccco1 + [H] (hydrogen atom), 247